## Tautomers, calculated (gas phase, 298.15 K, machine-learned potential, ±2 kJ/mol)

tautomer A	tautomer B	ΔH (A to B) (kJ/mol)	ΔG (A to B) (kJ/mol)
COc1c[nH]c2cc(S)ccc12	COC1=CN=C2CC(=S)C=CC12	148	152
COc1c[nH]c2cc(S)ccc12	COC1=CN=C2C=C(S)C=CC12	145	148
COc1c[nH]c2cc(S)ccc12	COc1c[nH]c2c1=CCC(=S)C=2	112	112
COc1c[nH]c2cc(S)ccc12	COC1=CN=C2CC(S)=CC=C12	126	124
CN(C)CNC(=O)C(N)CN	CN(C)CN=C(O)C(N)CN	62	61
CN(C)CNC(=O)C(N)CN	CN(C)CNC(O)C(N)=CN	111	111
CN(C)CNC(=O)C(N)CN	CN(C)CNC(O)=C(N)CN	108	106
CN(C)CNC(=O)C(N)CN	CN(C)CNC(O)C(=N)CN	104	103